Reaction energies, calculated (gas phase, 298.15 K, ±0.03 eV)

| reaction | reaction enthalpy (eV) | ΔG (eV) |
| --- | --- | --- |
| O=C(B(O)O)C1CC1 + C#N (hydrogen cyanide) = N#CC(O)(B(O)O)C1CC1 | -0.501 | -0.014 |
| O=C(B(O)O)C1CC1 + CO (methanol) = COC(O)(B(O)O)C1CC1 | -0.245 | 0.317 |
| O=C(B(O)O)C1CC1 + CN (methylamine) = CN=C(B(O)O)C1CC1 + O (water) | -0.055 | -0.012 |
| O=C(B(O)O)C1CC1 + [H][H] (hydrogen) = CCCC(=O)B(O)O | -1.417 | -1.095 |
| O=C(B(O)O)C1CC1 + NO (hydroxylamine) = ON=C(B(O)O)C1CC1 + O (water) | -0.641 | -0.557 |
| O=C(B(O)O)C1CC1 + [H][H] (hydrogen) = CC(C)C(=O)B(O)O | -1.495 | -1.155 |
| O=C(B(O)O)C1CC1 + ClCl (chlorine) = O=C(B(O)O)C1CC1Cl + Cl (hydrogen chloride) | -1.132 | -1.099 |
| O=C(B(O)O)C1CC1 + O (water) = OB(O)C(O)(O)C1CC1 | -0.085 | 0.405 |
| CCC1CC(C=O)CO1 + CN (methylamine) = CCC1CC(C=NC)CO1 + O (water) | -0.177 | -0.118 |
| CCC1CC(C=O)CO1 + C#N (hydrogen cyanide) = CCC1CC(C(O)C#N)CO1 | -0.589 | -0.106 |
| CCC1CC(C=O)CO1 + CO (methanol) = CCC1CC(C(O)OC)CO1 | -0.538 | 0.018 |
| CCC1CC(C=O)CO1 + NO (hydroxylamine) = CCC1CC(C=NO)CO1 + O (water) | -0.556 | -0.499 |
| CCC1CC(C=O)CO1 + OO (hydrogen peroxide) = CCC1CC(C(=O)O)CO1 + O (water) | -3.837 | -3.776 |
| CCC1CC(C=O)CO1 + [H][H] (hydrogen) = CCC1CC(CO)CO1 | -0.784 | -0.377 |
| CCC1CC(C=O)CO1 + ClCl (chlorine) = CCC1(Cl)CC(C=O)CO1 + Cl (hydrogen chloride) | -1.546 | -1.523 |
| CCC1CC(C=O)CO1 + O (water) = CCC1CC(C(O)O)CO1 | -0.329 | 0.170 |
| N#CCC(=O)OCCO + O (water) = NC(=O)CC(=O)OCCO | -0.941 | -0.382 |
| N#CCC(=O)OCCO + C (methane) = CCOC(=O)CC#N + CO (methanol) | 0.249 | 0.153 |
| N#CCC(=O)OCCO + O (water) = N#CCC(=O)O + OCCO (ethylene glycol) | 0.203 | 0.144 |
| N#CCC(=O)OCCO = C=COC(=O)CC#N + O (water) | 0.435 | -0.048 |
| N#CCC(=O)OCCO + ClCl (chlorine) = N#CCC(=O)OCC(O)Cl + Cl (hydrogen chloride) | -1.409 | -1.352 |
| N#CCC(=O)OCCO + C (methane) = C#N (hydrogen cyanide) + CCC(=O)OCCO | 0.214 | 0.213 |
| N#CCC(=O)OCCO + ClCl (chlorine) = N#CCC(=O)OC(Cl)CO + Cl (hydrogen chloride) | -1.290 | -1.247 |
| N#CCC(=O)OCCO = N#CCC(=O)OCC=O + [H][H] (hydrogen) | 0.889 | 0.531 |
| CSC(O)C(=O)OCN + ClCl (chlorine) = CSC(O)C(=O)OC(N)Cl + Cl (hydrogen chloride) | -1.214 | -1.193 |
| CSC(O)C(=O)OCN + OO (hydrogen peroxide) = CS(=O)C(O)C(=O)OCN + O (water) | -2.167 | -2.097 |
| CSC(O)C(=O)OCN = CSC(=O)C(=O)OCN + [H][H] (hydrogen) | 0.615 | 0.229 |
| CSC(O)C(=O)OCN + O (water) = CSC(O)C(=O)O + NCO | 0.242 | 0.182 |
| CSC(O)C(=O)OCN + C (methane) = CC(=O)OCN + CSCO | 0.186 | 0.044 |
| CSC(O)C(=O)OCN + C (methane) = CSC(C)O + NCOC=O | 0.320 | 0.212 |
| CSC(O)C(=O)OCN + ClCl (chlorine) = NCOC(=O)C(O)SCCl + Cl (hydrogen chloride) | -1.144 | -1.116 |